**Conformers of CC(=O)CCC(N)(O)O (computed, isolated molecules, atoms numbered as in the SMILES, hydrogens last, from a machine-learned potential, ±0.1 kcal/mol)**

conformer  shape                                                                                                                        ΔE (kcal/mol)
1          C1-C2-C4-C5 171°; C2-C4-C5-C6 85°; C4-C5-C6-N7 65°; C5-C6-N7-H17 84°; C5-C6-O8-H19 166°; hydrogen bond O9-H···O3 1.94 Å      0.00
2          C1-C2-C4-C5 179°; C2-C4-C5-C6 67°; C4-C5-C6-N7 157°; C5-C6-N7-H17 -46°; C5-C6-O8-H19 36°; hydrogen bond O8-H···O3 1.81 Å     0.04
3          C1-C2-C4-C5 -166°; C2-C4-C5-C6 -71°; C4-C5-C6-N7 -162°; C5-C6-N7-H17 84°; C5-C6-O8-H19 167°; hydrogen bond O9-H···O3 1.78 Å  0.08
4          C1-C2-C4-C5 75°; C2-C4-C5-C6 50°; C4-C5-C6-N7 44°; C5-C6-N7-H17 -58°; C5-C6-O8-H19 -177°                                     1.33
5          C1-C2-C4-C5 -180°; C2-C4-C5-C6 -180°; C4-C5-C6-N7 -180°; C5-C6-N7-H17 -59°; C5-C6-O8-H19 -167°                               1.34